Calculated vibrations of CN(C(=O)O)c1cccs1, C6H7NO2S (gas phase, harmonic)

Harmonic vibrations (cm^-1): 54, 89, 159, 191, 195, 316, 344, 369, 419, 506, 535, 579, 599, 624, 697, 703, 757, 770, 806, 862, 907, 922, 1080, 1098, 1130, 1160, 1162, 1252, 1302, 1326, 1395, 1450, 1495, 1504, 1506, 1541, 1580, 1786, 3049, 3111, 3210, 3219, 3241, 3252, 3812
Zero-point energy: 3.476 eV
Entropy at 298.15 K (vibrations below 60 cm^-1 counted as 60): 398.4 J/(mol K)
Rotational constants (GHz): 2.448, 0.901, 0.661